A distorted molecule: calculated forces (eV/Å, ±0.009) and positions (Å); atoms in the order of the SMILES, hydrogens last

**C/N=C(\Cc1ccc(C#N)cc1)B(O)O**

Energy above the relaxed shape: 9.337 eV

| atom | Fx (eV/Å) | Fy (eV/Å) | Fz (eV/Å) | x (Å) | y (Å) | z (Å) |
| --- | --- | --- | --- | --- | --- | --- |
| C1 | 1.496 | 3.396 | 1.915 | -2.195 | 1.953 | 0.520 |
| N2 | -3.744 | 7.238 | -1.721 | -2.184 | 1.093 | -0.557 |
| C3 | 3.679 | -10.047 | 1.696 | -1.806 | -0.015 | -0.606 |
| C4 | -2.152 | 6.404 | 4.050 | -1.128 | -0.815 | 0.536 |
| C5 | -0.930 | -7.789 | -6.278 | 0.282 | -0.412 | 0.696 |
| C6 | 3.283 | 13.055 | 11.865 | 1.209 | -1.315 | -0.265 |
| C7 | 2.760 | -6.086 | -4.961 | 2.436 | -0.808 | -0.164 |
| C8 | 3.751 | 1.822 | 0.939 | 3.018 | 0.055 | 0.738 |
| C9 | 5.015 | 2.254 | -0.065 | 4.525 | 0.253 | 0.552 |
| N10 | -7.181 | -2.265 | 0.534 | 5.721 | 0.599 | 0.457 |
| C11 | -9.765 | -12.028 | -10.818 | 2.374 | 0.747 | 1.708 |
| C12 | 6.675 | 5.860 | 5.904 | 0.709 | 0.381 | 1.558 |
| B13 | 1.454 | -0.831 | -0.766 | -1.982 | -0.885 | -1.890 |
| O14 | -0.661 | -2.198 | -3.409 | -2.498 | -0.153 | -2.842 |
| O15 | 0.985 | 7.217 | 12.486 | -1.460 | -2.206 | -2.132 |
| H16 | -0.494 | 1.294 | -1.478 | -2.126 | 1.399 | 1.542 |
| H17 | -2.294 | -1.061 | 0.639 | -1.157 | 2.562 | 0.395 |
| H18 | 2.033 | -2.385 | 0.514 | -3.063 | 2.804 | 0.418 |
| H19 | -0.257 | -3.964 | -0.493 | -1.390 | -1.776 | 0.513 |
| H20 | 0.897 | -1.026 | -2.482 | -1.645 | -0.424 | 1.599 |
| H21 | -5.535 | -8.438 | -8.593 | 0.811 | -1.855 | -0.831 |
| H22 | -1.322 | 2.839 | 2.413 | 3.167 | -1.561 | -0.950 |
| H23 | 4.795 | 10.181 | 9.191 | 2.648 | 1.367 | 2.246 |
| H24 | -0.084 | -0.304 | -0.662 | 0.138 | 0.891 | 2.344 |
| H25 | -0.247 | 1.552 | 1.012 | -2.678 | 0.754 | -2.780 |
| H26 | -2.161 | -4.692 | -11.427 | -1.592 | -2.529 | -2.869 |